Reaction enthalpies from bond strengths (computed, gas phase, 298.15 K, bond dissociation enthalpies in kJ/mol, machine-learned potential, ±2 kJ/mol):

N#CCNC(=O)C(N)CO + Br → OCBr + N#CCNC(=O)CN: ΔH 37 kJ/mol
  broken: C-C in N#CCNC(=O)C(N)CO 323, Br-H in Br 365
  formed: C-Br in OCBr 287, C-H in N#CCNC(=O)CN 364

CC(CN)CCC(=O)O + [H][H] → CC(C)CN + CC(=O)O: ΔH -41 kJ/mol
  broken: C-C in CC(CN)CCC(=O)O 362, H-H in [H][H] 435
  formed: C-H in CC(C)CN 425, C-H in CC(=O)O 413

CCCN=CCCc1ccccc1 + F → Fc1ccccc1 + CCC=NCCC: ΔH 47 kJ/mol
  broken: C-C in CCCN=CCCc1ccccc1 434, F-H in F 570
  formed: C-F in Fc1ccccc1 530, C-H in CCC=NCCC 427